Conformers (computed, isolated molecules, atoms numbered as in the SMILES, hydrogens last, ±0.1 kcal/mol):

**CP(C)[C@H](c1ccccc1)S(C)(=O)=O**

{"conformer": "1", "shape": "C1-P2-C4-C5 -64°; P2-C4-C5-C6 -58°; P2-C4-S11-C12 174°", "relative_energy_kcal_per_mol": 0.00}
{"conformer": "2", "shape": "C1-P2-C4-C5 43°; P2-C4-C5-C6 -79°; P2-C4-S11-C12 -64°", "relative_energy_kcal_per_mol": 0.79}
{"conformer": "3", "shape": "C1-P2-C4-C5 43°; P2-C4-C5-C6 101°; P2-C4-S11-C12 179°", "relative_energy_kcal_per_mol": 0.79}
{"conformer": "4", "shape": "C1-P2-C4-C5 -160°; P2-C4-C5-C6 147°; P2-C4-S11-C12 85°", "relative_energy_kcal_per_mol": 2.97}

**COC(=O)[C@H]1Nc2[nH]nc(C(N)=O)c2C[C@@H](OC)N1**

{"conformer": "1", "shape": "C1-O2-C3-O4 -1°; O2-C3-C5-N6 -160°; N9-C10-C11-N12 4°; C10-C11-N12-H26 -178°; C15-C16-O17-C18 -76°", "relative_energy_kcal_per_mol": 0.00}
{"conformer": "2", "shape": "C1-O2-C3-O4 0°; O2-C3-C5-N6 166°; N9-C10-C11-N12 -6°; C10-C11-N12-H26 175°; C15-C16-O17-C18 53°", "relative_energy_kcal_per_mol": 0.13}
{"conformer": "3", "shape": "C1-O2-C3-O4 1°; O2-C3-C5-N6 36°; N9-C10-C11-N12 3°; C10-C11-N12-H26 -179°; C15-C16-O17-C18 -75°", "relative_energy_kcal_per_mol": 0.79}
{"conformer": "4", "shape": "C1-O2-C3-O4 1°; O2-C3-C5-N6 38°; N9-C10-C11-N12 -2°; C10-C11-N12-H26 176°; C15-C16-O17-C18 -160°; hydrogen bond N19-H···O4 2.20 Å", "relative_energy_kcal_per_mol": 1.08}
{"conformer": "5", "shape": "C1-O2-C3-O4 1°; O2-C3-C5-N6 -156°; N9-C10-C11-N12 -4°; C10-C11-N12-H26 177°; C15-C16-O17-C18 66°", "relative_energy_kcal_per_mol": 1.49}

**COCCC(=N)c1ccc(C#N)cc1**

{"conformer": "1", "shape": "C1-O2-C3-C4 176°; O2-C3-C4-C5 -66°; C3-C4-C5-N6 -70°; C4-C5-C7-C8 -39°", "relative_energy_kcal_per_mol": 0.00}
{"conformer": "2", "shape": "C1-O2-C3-C4 177°; O2-C3-C4-C5 -67°; C3-C4-C5-N6 -78°; C4-C5-C7-C8 -19°", "relative_energy_kcal_per_mol": 0.16}
{"conformer": "3", "shape": "C1-O2-C3-C4 -177°; O2-C3-C4-C5 65°; C3-C4-C5-N6 -101°; C4-C5-C7-C8 7°", "relative_energy_kcal_per_mol": 0.24}
{"conformer": "4", "shape": "C1-O2-C3-C4 -180°; O2-C3-C4-C5 -175°; C3-C4-C5-N6 -102°; C4-C5-C7-C8 -175°", "relative_energy_kcal_per_mol": 0.33}
{"conformer": "5", "shape": "C1-O2-C3-C4 67°; O2-C3-C4-C5 47°; C3-C4-C5-N6 -118°; C4-C5-C7-C8 -136°", "relative_energy_kcal_per_mol": 1.37}

**NC[C@H]1CCC[C@H](F)C1**

{"conformer": "1", "shape": "H10-N1-C2-C3 -66°; N1-C2-C3-C4 176°; C2 on C3 equatorial; F8 on C7 axial", "relative_energy_kcal_per_mol": 0.00}
{"conformer": "2", "shape": "H10-N1-C2-C3 -168°; N1-C2-C3-C4 -61°; C2 on C3 equatorial; F8 on C7 axial", "relative_energy_kcal_per_mol": 0.09}
{"conformer": "3", "shape": "H10-N1-C2-C3 63°; N1-C2-C3-C4 175°; C2 on C3 equatorial; F8 on C7 axial", "relative_energy_kcal_per_mol": 0.19}
{"conformer": "4", "shape": "H10-N1-C2-C3 58°; N1-C2-C3-C4 -62°; C2 on C3 equatorial; F8 on C7 axial", "relative_energy_kcal_per_mol": 0.67}
{"conformer": "5", "shape": "H10-N1-C2-C3 -177°; N1-C2-C3-C4 61°; C2 on C3 axial; F8 on C7 equatorial", "relative_energy_kcal_per_mol": 1.49}